# Computed conformers (isolated molecules, atoms numbered as in the SMILES, hydrogens last, ±0.1 kcal/mol)

## C[Si](C)(C)/C=C\CC#N

conformer: shape | energy above the lowest (kcal/mol)
1: C1-Si2-C5-C6 -177°; C5-C6-C7-C8 119° | 0.00
2: C1-Si2-C5-C6 28°; C5-C6-C7-C8 67° | 0.38

## C[Si](C)(C)/C=C/CCO

1: C1-Si2-C5-C6 -121°; C5-C6-C7-C8 -104°; C6-C7-C8-O9 63°; C7-C8-O9-H25 -48° | 0.00
2: C1-Si2-C5-C6 2°; C5-C6-C7-C8 15°; C6-C7-C8-O9 65°; C7-C8-O9-H25 -52° | 1.06
3: C1-Si2-C5-C6 179°; C5-C6-C7-C8 14°; C6-C7-C8-O9 66°; C7-C8-O9-H25 -52° | 2.27
4: C1-Si2-C5-C6 -180°; C5-C6-C7-C8 121°; C6-C7-C8-O9 64°; C7-C8-O9-H25 -176° | 2.57
5: C1-Si2-C5-C6 -60°; C5-C6-C7-C8 -116°; C6-C7-C8-O9 -176°; C7-C8-O9-H25 -178° | 2.73